Conformers (calculated, gas phase, atoms numbered as in the SMILES, hydrogens last, from a machine-learned potential, ±0.1 kcal/mol):

**CC[C@@H](O)C(=O)OCNC(C)=O**

| conformer | shape | relative energy (kcal/mol) |
| --- | --- | --- |
| 1 | C1-C2-C3-O4 59°; C2-C3-O4-H19 121°; C2-C3-C5-O6 -118°; C3-C5-O7-C8 180°; C5-O7-C8-N9 68°; hydrogen bond O4-H···O6 2.04 Å | 0.00 |
| 2 | C1-C2-C3-O4 169°; C2-C3-O4-H19 99°; C2-C3-C5-O6 -100°; C3-C5-O7-C8 -177°; C5-O7-C8-N9 -69°; hydrogen bond O4-H···O6 2.11 Å | 1.33 |
| 3 | C1-C2-C3-O4 60°; C2-C3-O4-H19 112°; C2-C3-C5-O6 -113°; C3-C5-O7-C8 -176°; C5-O7-C8-N9 175°; hydrogen bond O4-H···O6 2.06 Å | 2.49 |
| 4 | C1-C2-C3-O4 166°; C2-C3-O4-H19 174°; C2-C3-C5-O6 4°; C3-C5-O7-C8 177°; C5-O7-C8-N9 -67° | 2.89 |
| 5 | C1-C2-C3-O4 174°; C2-C3-O4-H19 94°; C2-C3-C5-O6 -95°; C3-C5-O7-C8 -172°; C5-O7-C8-N9 168°; hydrogen bond O4-H···O6 2.16 Å | 2.99 |

**CC[C@@H](O)C(=O)OCOC**

| conformer | shape | relative energy (kcal/mol) |
| --- | --- | --- |
| 1 | C1-C2-C3-O4 -65°; C2-C3-O4-H17 120°; C2-C3-C5-O6 -118°; C3-C5-O7-C8 -173°; C5-O7-C8-O9 85°; hydrogen bond O4-H···O6 2.06 Å | 0.00 |
| 2 | C1-C2-C3-O4 -65°; C2-C3-O4-H17 126°; C2-C3-C5-O6 -123°; C3-C5-O7-C8 -179°; C5-O7-C8-O9 174°; hydrogen bond O4-H···O6 2.05 Å | 0.73 |
| 3 | C1-C2-C3-O4 -65°; C2-C3-O4-H17 124°; C2-C3-C5-O6 -121°; C3-C5-O7-C8 180°; C5-O7-C8-O9 176°; hydrogen bond O4-H···O6 2.05 Å | 0.84 |
| 4 | C1-C2-C3-O4 60°; C2-C3-O4-H17 115°; C2-C3-C5-O6 -115°; C3-C5-O7-C8 -179°; C5-O7-C8-O9 177°; hydrogen bond O4-H···O6 2.05 Å | 1.07 |

**CC[C@@H](O)C(=O)OCOC(C)=O**

| conformer | shape | relative energy (kcal/mol) |
| --- | --- | --- |
| 1 | C1-C2-C3-O4 59°; C2-C3-O4-H19 116°; C2-C3-C5-O6 -114°; C3-C5-O7-C8 -175°; C5-O7-C8-O9 79°; hydrogen bond O4-H···O6 2.07 Å | 0.00 |
| 2 | C1-C2-C3-O4 -67°; C2-C3-O4-H19 120°; C2-C3-C5-O6 -119°; C3-C5-O7-C8 -174°; C5-O7-C8-O9 161°; hydrogen bond O4-H···O6 2.06 Å | 0.20 |
| 3 | C1-C2-C3-O4 -64°; C2-C3-O4-H19 125°; C2-C3-C5-O6 -122°; C3-C5-O7-C8 177°; C5-O7-C8-O9 -175°; hydrogen bond O4-H···O6 2.06 Å | 0.77 |
| 4 | C1-C2-C3-O4 -65°; C2-C3-O4-H19 126°; C2-C3-C5-O6 -123°; C3-C5-O7-C8 178°; C5-O7-C8-O9 -82°; hydrogen bond O4-H···O6 2.07 Å | 1.04 |
| 5 | C1-C2-C3-O4 59°; C2-C3-O4-H19 117°; C2-C3-C5-O6 -115°; C3-C5-O7-C8 179°; C5-O7-C8-O9 -79°; hydrogen bond O4-H···O6 2.06 Å | 1.26 |